Geometry, calculated (isolated molecules, Å, at the energy minimum)

17
C6H7NO3
H 1.4066 -1.3113 0.4855
C 0.9376 0.5233 -0.5588
O 0.6593 0.2497 -2.9179
H -1.5049 -0.6333 -0.1192
O -0.4296 1.9412 -1.9578
C -0.9907 -1.8882 1.4619
O 0.3203 1.3455 0.4386
C 0.6393 -0.9238 -0.1821
C -0.6800 -0.7687 0.5820
H 0.5682 -1.5635 -1.0562
H 2.0070 0.7295 -0.5813
H -0.4951 2.2525 -1.0411
H 0.1632 0.3389 2.2423
C -0.4264 0.5320 1.3446
C 0.3798 0.8785 -1.9373
H -1.3356 1.0616 1.6155
N -1.2191 -2.7639 2.1812
SMILES: N#C[C@H]1CO[C@H](C(=O)O)C1

17
C6H7NO3
H -1.2338 1.3578 0.3676
O -0.0548 0.9689 -1.2962
C -2.2170 -1.0923 0.7490
C 0.1767 -1.0096 0.0087
H 0.4912 -1.9724 -0.3810
O 2.8307 0.3124 0.6914
N -2.9411 -1.3814 1.6029
H 1.6160 -0.1747 -1.4394
C 0.9215 0.1665 -0.6749
C -1.2606 0.8038 -0.5735
O 1.3468 1.9926 0.8574
H -1.5930 -1.2129 -1.2317
C -1.2979 -0.7053 -0.3147
H 3.2595 0.8361 1.3803
C 1.6952 0.9587 0.3612
H -2.0778 1.1614 -1.1918
H 0.3384 -1.0095 1.0847
SMILES: N#C[C@H]1CO[C@@H](C(=O)O)C1